**Conformers, computed (isolated molecules, atoms numbered as in the SMILES, hydrogens last, from a machine-learned potential, ±0.1 kcal/mol)**

**O=C(Nc1ccccc1)c1cnc2ccccc2c1**

conformer,shape,relative energy (kcal/mol)
1,O1-C2-N3-C4 0°; C2-N3-C4-C5 -179°; O1-C2-C10-C11 179°,0.00
2,O1-C2-N3-C4 2°; C2-N3-C4-C5 8°; O1-C2-C10-C11 30°,0.20
3,O1-C2-N3-C4 159°; C2-N3-C4-C5 147°; O1-C2-C10-C11 143°,2.61
4,O1-C2-N3-C4 -159°; C2-N3-C4-C5 35°; O1-C2-C10-C11 -142°,2.62
5,O1-C2-N3-C4 -160°; C2-N3-C4-C5 38°; O1-C2-C10-C11 34°,2.67

**Fc1ccc([SiH2]C[SiH3])cc1**

conformer,shape,relative energy (kcal/mol)
1,C4-C5-Si6-C7 74°; C5-Si6-C7-Si8 65°,0.00
2,C4-C5-Si6-C7 88°; C5-Si6-C7-Si8 -180°,0.15

**CS[C@@H]1CO[C@@H]2CCCCC[C@H](S(C)(=O)=O)[C@@H]2C1**

conformer,shape,relative energy (kcal/mol)
1,C1-S2-C3-C4 -75°; C11-C12-S13-C14 70°; S2 on C3 equatorial; C7 on C6 axial; C12 on C17 equatorial,0.00
2,C1-S2-C3-C4 -171°; C11-C12-S13-C14 64°; S2 on C3 equatorial; C7 on C6 axial; C12 on C17 equatorial,0.60
3,C1-S2-C3-C4 -71°; C11-C12-S13-C14 179°; S2 on C3 equatorial; C7 on C6 axial; C12 on C17 equatorial,0.60
4,C1-S2-C3-C4 -76°; C11-C12-S13-C14 166°; S2 on C3 equatorial; C7 on C6 axial; C12 on C17 equatorial,0.89
5,C1-S2-C3-C4 73°; C11-C12-S13-C14 63°; S2 on C3 equatorial; C7 on C6 axial; C12 on C17 equatorial,1.47

**CN[C@H]1C[C@@H](NC(=O)c2cnon2)C1**

conformer,shape,relative energy (kcal/mol)
1,C1-N2-C3-C4 80°; C4-C5-N6-C7 -123°; C5-N6-C7-O8 -2°; N6-C7-C9-C10 -178°,0.00
2,C1-N2-C3-C4 75°; C4-C5-N6-C7 -132°; C5-N6-C7-O8 0°; N6-C7-C9-C10 -179°,0.34
3,C1-N2-C3-C4 -172°; C4-C5-N6-C7 54°; C5-N6-C7-O8 1°; N6-C7-C9-C10 180°,0.49
4,C1-N2-C3-C4 68°; C4-C5-N6-C7 -86°; C5-N6-C7-O8 -2°; N6-C7-C9-C10 -179°,0.58
5,C1-N2-C3-C4 -69°; C4-C5-N6-C7 54°; C5-N6-C7-O8 1°; N6-C7-C9-C10 -179°,1.89

**CN[C@H]1C[C@H](NC(=O)c2cnon2)C1**

conformer,shape,relative energy (kcal/mol)
1,C1-N2-C3-C4 82°; C4-C5-N6-C7 -54°; C5-N6-C7-O8 -1°; N6-C7-C9-C10 179°,0.00
2,C1-N2-C3-C4 -178°; C4-C5-N6-C7 116°; C5-N6-C7-O8 1°; N6-C7-C9-C10 -179°,0.06
3,C1-N2-C3-C4 -174°; C4-C5-N6-C7 -175°; C5-N6-C7-O8 1°; N6-C7-C9-C10 178°,0.96
4,C1-N2-C3-C4 -172°; C4-C5-N6-C7 78°; C5-N6-C7-O8 -1°; N6-C7-C9-C10 -178°,1.03

**CP(C)c1cc(C(C)(C)C)cnc1C(F)F**

conformer,shape,relative energy (kcal/mol)
1,C1-P2-C4-C5 -89°; C5-C6-C7-C8 59°; N12-C13-C14-F15 129°,0.00
2,C1-P2-C4-C5 19°; C5-C6-C7-C8 59°; N12-C13-C14-F15 147°,0.31
3,C1-P2-C4-C5 92°; C5-C6-C7-C8 61°; N12-C13-C14-F15 23°,0.99
4,C1-P2-C4-C5 105°; C5-C6-C7-C8 179°; N12-C13-C14-F15 110°,1.75